**Calculated acidities (isolated molecules, 298.15 K, ±1.9 kJ/mol)**

**NCC(=O)SCC1CC1**

| ion formed | atom | deprotonation enthalpy (kJ/mol) |
| --- | --- | --- |
| N[CH-]C(=O)SCC1CC1 | C | 1500 |
| [NH-]CC(=O)SCC1CC1 | N | 1614 |

**CCC1=CC(S)C1**

| ion formed | atom | deprotonation enthalpy (kJ/mol) |
| --- | --- | --- |
| CCC1=CC([S-])C1 | S | 1477 |

**CC(F)CCC(=O)O**

| ion formed | atom | deprotonation enthalpy (kJ/mol) |
| --- | --- | --- |
| CC(F)CCC(=O)[O-] | O | 1431 |
| CC(F)C[CH-]C(=O)O | C | 1517 |